Bonds broken and formed (calculated, isolated molecules, 298.15 K, bond dissociation enthalpies in kcal/mol, ±0.5 kcal/mol)

COC(=O)CC(N)CC(C)C + O → COC(=O)CC(O)CC(C)C + N; broken C-N in COC(=O)CC(N)CC(C)C 86.8, O-H in O 118.6; formed C-O in COC(=O)CC(O)CC(C)C 98.2, N-H in N 107.2; ΔH 205.4 - 205.4 = -0.0 kcal/mol